A relaxed molecule: calculated positions (bohr); atoms in the order of the SMILES, hydrogens last

| atom | x (bohr) | y (bohr) | z (bohr) |
| --- | --- | --- | --- |
| C1 | 4.410 | 2.821 | 6.823 |
| O2 | 4.198 | 1.927 | 4.277 |
| C3 | 1.845 | 1.284 | 3.587 |
| O4 | 0.048 | 1.396 | 4.982 |
| C5 | 1.770 | 0.435 | 0.872 |
| C6 | -0.882 | -0.346 | 0.073 |
| C7 | -2.585 | 1.941 | 0.258 |
| O8 | -2.000 | 4.052 | -0.366 |
| O9 | -4.892 | 1.374 | 1.158 |
| C10 | -0.979 | -1.526 | -2.621 |
| C11 | 0.302 | -4.114 | -2.546 |
| C12 | 0.338 | 0.148 | -4.573 |
| C13 | -3.730 | -1.909 | -3.420 |
| H14 | 3.231 | 4.481 | 7.093 |
| H15 | 3.828 | 1.360 | 8.144 |
| H16 | 6.388 | 3.284 | 7.081 |
| H17 | 2.444 | 2.003 | -0.278 |
| H18 | 3.112 | -1.108 | 0.652 |
| H19 | -1.616 | -1.747 | 1.394 |
| H20 | -5.819 | 2.946 | 1.202 |
| H21 | -0.634 | -5.362 | -1.201 |
| H22 | 2.291 | -3.981 | -2.033 |
| H23 | 0.202 | -4.992 | -4.407 |
| H24 | 2.366 | 0.260 | -4.236 |
| H25 | 0.060 | -0.645 | -6.454 |
| H26 | -0.424 | 2.062 | -4.557 |
| H27 | -4.698 | -0.113 | -3.702 |
| H28 | -4.777 | -2.981 | -2.007 |
| H29 | -3.795 | -2.945 | -5.200 |

Bonds of each atom but hydrogen, with their lengths:
C1: O2 2.707, H14 2.054, H15 2.054, H16 2.048
O2: C1 2.707, C3 2.535
C3: O2 2.535, O4 2.278, C5 2.846
O4: C3 2.278
C5: C3 2.846, C6 2.878, H17 2.058, H18 2.057
C6: C5 2.878, C7 2.857, C10 2.943, H19 2.061
C7: C6 2.857, O8 2.278, O9 2.540
O8: C7 2.278
O9: C7 2.540, H20 1.825
C10: C6 2.943, C11 2.889, C12 2.889, C13 2.890
C11: C10 2.889, H21 2.060, H22 2.058, H23 2.060
C12: C10 2.889, H24 2.059, H25 2.060, H26 2.060
C13: C10 2.890, H27 2.060, H28 2.060, H29 2.061

Double bonds: C3=O4, C7=O8

SMILES: COC(=O)C[C@@H](C(=O)O)C(C)(C)C